## Computed bonds broken and formed (gas phase, 298.15 K, bond dissociation enthalpies in kcal/mol, machine-learned potential, ±0.5 kcal/mol)

N#CCCC(N)C#N + C (methane) → CC(N)CCC#N + C#N (hydrogen cyanide): ΔH 6.3 kcal/mol
  broken: C-C in N#CCCC(N)C#N 111.5, C-H in C (methane) 104.7
  formed: C-C in CC(N)CCC#N 83.6, C-H in C#N (hydrogen cyanide) 126.3